Electron affinities of radicals (computed, gas phase, 298.15 K, ±0.5 kcal/mol)

radical: anion, electron affinity (kcal/mol)
C1C[N]C2CSCC2C1: C1C[N-]C2CSCC2C1, 27.2
[CH2]C(=O)Nc1ccccc1-c1ccccc1: [CH2-]C(=O)Nc1ccccc1-c1ccccc1, 43.1
CC1CCCCCC1[O]: CC1CCCCCC1[O-], 46.8
COP(=O)(C=C[CH]C(N)=O)OC: COP(=O)(C=C[CH-]C(N)=O)OC, 55.9
[CH2]S(=O)(=O)C1=CC(c2ccc(Cl)cc2)C1: [CH2-]S(=O)(=O)C1=CC(c2ccc(Cl)cc2)C1, 59.9
C=CC(CO)CCC[O]: C=CC(CO)CCC[O-], 62.0
CC(=O)[N]c1ccccc1-c1ccccc1: CC(=O)[N-]c1ccccc1-c1ccccc1, 63.1
C=CC(C[O])CCCO: C=CC(C[O-])CCCO, 63.9
[C]#Cc1ccccc1OC: [C-]#Cc1ccccc1OC, 72.9
[C]#CC1CCCC1F: [C-]#CC1CCCC1F, 73.0
COP(=O)(C=CCC([NH])=O)OC: COP(=O)(C=CCC([NH-])=O)OC, 74.1
[C]#CC(Br)C[Si](C)(C)C: [C-]#CC(Br)C[Si](C)(C)C, 83.5
[NH]S(=O)(=O)C1C(Cl)CCCC1B(O)O: [NH-]S(=O)(=O)C1C(Cl)CCCC1B(O)O, 90.6
NS(=O)(=O)C1C(Cl)CCCC1B([O])O: NS(=O)(=O)C1C(Cl)CCCC1B([O-])O, 92.0